**Tautomeric equilibria (calculated, gas phase, 298.15 K, ±0.02 eV)**

| tautomer A | tautomer B | ΔH (A to B) (eV) | ΔG (A to B) (eV) | B at equilibrium (%) |
| --- | --- | --- | --- | --- |
| CC(C)(C)C1CC(C2CC2)OC1=O | CC(C)(C)C1=C(O)OC(C2CC2)C1 | 1.086 | 1.065 | <1 |
| CC(C)(C)C1CC(C=O)OC1=O | CC(C)(C)C1=C(O)OC(=CO)C1 | 1.303 | 1.286 | <1 |
| CC(C)(C)C1CC(C=O)OC1=O | CC(C)(C)C1=C(O)OC(C=O)C1 | 1.027 | 1.014 | <1 |
| CC(C)(C)C1CC(C=O)OC1=O | CC(C)(C)C1CC(=CO)OC1=O | 0.224 | 0.246 | <1 |
| CC(C)(C)C1CC(CN)C(=O)O1 | CC(C)(C)C1CC(CN)=C(O)O1 | 0.960 | 0.964 | <1 |
| CC(C)(C)C1CC(CO)C(=O)O1 | CC(C)(C)C1CC(CO)=C(O)O1 | 1.083 | 1.042 | <1 |
| CC(C)(C)C1CC(Cc2ccccc2)OC1=O | CC(C)(C)C1=C(O)OC(Cc2ccccc2)C1 | 1.107 | 1.086 | <1 |
| CC(C)(C)C1CC(Cl)OC1=O | CC(C)(C)C1=C(O)OC(Cl)C1 | 1.032 | 1.008 | <1 |
| CC(C)(C)C1CC(F)OC1=O | CC(C)(C)C1=C(O)OC(F)C1 | 1.037 | 1.014 | <1 |
| CC(C)(C)C1CC(N)OC1=O | CC(C)(C)C1=C(O)OC(N)C1 | 1.087 | 1.058 | <1 |
| CC(C)(C)C1CC(O)OC1=O | CC(C)(C)C1=C(O)OC(O)C1 | 1.086 | 1.066 | <1 |
| CC(C)(C)C1CC(S(C)(=O)=O)OC1=O | CC(C)(C)C1=C(O)OC(S(C)(=O)=O)C1 | 1.108 | 1.090 | <1 |
| CC(C)(C)C1CC(S)C(=O)O1 | CC(C)(C)C1CC(S)=C(O)O1 | 0.844 | 0.845 | <1 |
| CC(C)(C)C1CC(S)C(=O)O1 | CC(C)(C)C1C=C(S)C(O)O1 | 0.953 | 0.936 | <1 |
| CC(C)(C)C1CC(S)C(=O)O1 | CC(C)(C)C1CC(=S)C(O)O1 | 1.071 | 1.071 | <1 |
| CC(C)(C)C1CCC(=O)O1 | CC(C)(C)C1CC=C(O)O1 | 1.060 | 1.043 | <1 |